Calculated conformers of C1C[C@H]2COCS[C@]23CCCS[C@@H]3C1 (isolated molecules, atoms numbered as in the SMILES, hydrogens last, from a machine-learned potential, ±0.1 kcal/mol)

{"conformer": "1", "shape": "differs in other angles", "delta_e_kcal_per_mol": 0.00}
{"conformer": "2", "shape": "differs in other angles", "delta_e_kcal_per_mol": 3.32}
{"conformer": "3", "shape": "differs in other angles", "delta_e_kcal_per_mol": 5.72}
{"conformer": "4", "shape": "differs in other angles", "delta_e_kcal_per_mol": 6.59}